## Calculated geometry (isolated molecules, Å, at the energy minimum)

33
C12H16N2OSSi
C -0.31 0.76 0.04
O -1.46 1.45 -0.48
H -1.52 -0.11 -2.83
C -2.39 -2.07 1.50
H -1.86 -3.44 3.07
C -1.98 -0.98 0.73
H 2.65 -0.60 -0.38
H 2.47 -1.43 -1.93
H 1.53 -1.96 -0.54
H -2.08 1.56 0.25
S 1.57 3.85 1.66
C 0.12 -0.94 1.90
N 1.83 1.45 1.16
Si 0.58 0.09 -1.54
C 1.94 -1.08 -1.04
H -3.37 -2.51 1.33
C 0.26 3.10 0.93
H -2.64 -0.60 -0.03
H -0.26 -1.18 -3.47
N 2.48 2.44 1.68
C 0.57 1.78 0.73
H -0.64 3.61 0.64
H 2.04 2.06 -1.87
H 1.69 1.26 -3.41
H 0.47 2.29 -2.65
H -1.14 -1.63 -2.01
C -0.71 -0.79 -2.55
C -0.29 -2.03 2.66
H 1.10 -0.52 2.06
C -0.73 -0.40 0.93
C -1.55 -2.60 2.47
C 1.26 1.57 -2.45
H 0.38 -2.43 3.41

Structure: C[Si](C)(C)[C@@](O)(c1ccccc1)c1csnn1

37
C15H15ClN2O4
H -1.06 2.05 -1.93
C 0.42 0.45 2.13
H 0.59 -0.10 -2.55
C 4.08 -1.14 -0.90
C 1.63 0.65 2.83
O -1.55 -1.28 0.72
H -3.35 0.53 -3.44
H 2.80 -1.65 -2.57
N 1.69 -0.89 -1.04
C 2.84 0.32 2.28
C -3.73 -0.40 -0.68
H -1.54 -1.09 2.74
H -1.62 1.11 2.12
C -3.32 0.71 -2.37
H 5.03 -0.50 0.90
H -4.08 -1.41 -0.49
N -1.28 0.25 -0.91
H 1.59 1.05 3.84
C -2.47 -0.26 -1.54
H -3.11 1.76 -2.15
C 4.10 -0.61 0.36
O -1.38 -0.46 3.45
C 0.45 -0.05 0.84
C 1.69 -0.39 0.23
C 2.84 -1.25 -1.56
O 0.05 0.66 -2.83
C -0.85 -0.42 0.20
O -4.51 0.28 -1.69
H 3.76 0.45 2.83
H 4.99 -1.46 -1.40
C -0.46 1.19 -1.65
H -3.68 0.18 0.24
H 0.33 1.53 -0.96
C -0.89 0.71 2.82
H -0.75 1.45 3.61
C 2.89 -0.22 0.97
Cl -2.13 -1.77 -2.45

Structure: O=C(c1c(CO)ccc2cccnc12)N(CO)C1(Cl)COC1

18
C7H10O
C 0.82 0.60 1.00
H -1.61 -2.20 -1.83
C 0.29 1.56 1.72
H -1.16 1.61 3.31
H 1.85 -1.18 0.75
C 0.41 -1.52 -1.69
H 0.90 2.41 1.98
C -1.13 1.55 2.22
H 2.29 -0.52 -1.66
C -1.07 -1.27 -1.69
H -1.68 2.41 1.83
H -1.65 0.64 1.91
H -1.37 -0.79 -0.77
H -1.31 -0.59 -2.51
C 1.29 -0.36 -1.24
H 0.89 0.58 -1.60
O 0.90 -2.59 -1.99
C 1.35 -0.34 0.27

Structure: CC=C=CCC(C)=O

13
C5H2F3N3
F -0.73 2.88 0.53
N -0.46 -0.35 -0.46
F 0.86 2.75 -0.91
C -0.21 2.13 -0.43
C 0.12 0.75 0.06
C -0.30 -2.76 -0.06
H -1.14 -0.38 -1.20
F -1.11 2.04 -1.42
C 0.07 -1.42 0.22
C 0.96 -0.88 1.12
N 0.97 0.48 1.01
N -0.61 -3.85 -0.29
H 1.56 -1.41 1.84

Structure: N#Cc1cnc(C(F)(F)F)[nH]1

14
C3H5NO4S
H -0.53 2.09 -1.84
S -1.42 0.23 -0.72
H 0.60 0.71 -1.92
O -0.66 -1.73 1.10
C -0.07 1.29 -1.27
O 1.78 0.58 2.07
H 1.47 -1.61 1.13
C -0.32 -1.10 -0.13
H -0.09 -1.77 -0.96
C 0.55 -1.06 1.04
O -0.39 0.81 2.05
N 0.64 0.22 1.80
O -2.02 -0.34 -1.94
H 0.47 1.70 -0.42

Structure: C[S@@](=O)[C@@H]1O[C@@H]1[N+](=O)[O-]